Geometry and vibrations, computed (isolated molecules, Å, at the energy minimum)

C=CC[C@@H](O)[C@@H](O)Cc1ccc(N)cc1, C12H17NO2

32
C12H17NO2
H 2.13 2.02 -1.15
H -1.74 -1.63 -1.70
C -3.14 -0.54 1.71
C 0.22 -0.67 -0.06
H 2.77 0.98 1.08
H -4.16 -1.78 -1.26
H 6.19 1.98 0.14
C 0.56 0.76 -0.47
H 0.80 -0.93 0.82
C 5.20 1.71 0.47
N -5.39 -1.06 0.97
O -0.22 1.18 -1.59
H 0.38 1.43 0.38
H 0.53 -1.34 -0.87
H -5.89 -1.73 0.41
C 4.41 0.93 -0.27
C -1.25 -0.83 0.22
C 3.03 0.53 0.11
C -4.02 -1.02 0.74
C -2.13 -1.31 -0.74
C 2.00 0.95 -0.93
H -5.64 -1.14 1.94
H -1.12 -0.07 2.23
H 2.98 -0.56 0.22
H 4.87 2.10 1.42
H 4.77 0.56 -1.23
H -1.13 0.93 -1.42
C -3.49 -1.41 -0.50
C -1.78 -0.44 1.45
H -3.53 -0.23 2.68
O 2.25 0.19 -2.10
H 1.55 0.41 -2.71

Harmonic vibrations (cm^-1): 29, 41, 54, 74, 89, 112, 139, 180, 221, 265, 274, 310, 350, 367, 384, 389, 406, 420, 444, 463, 499, 516, 556, 626, 639, 653, 697, 732, 814, 829, 834, 858, 870, 879, 932, 939, 955, 960, 973, 1025, 1034, 1036, 1063, 1094, 1102, 1114, 1144, 1160, 1199, 1211, 1236, 1241, 1257, 1296, 1305, 1315, 1319, 1329, 1342, 1357, 1373, 1404, 1428, 1450, 1461, 1471, 1478, 1489, 1559, 1631, 1658, 1675, 1694, 2992, 3007, 3032, 3051, 3084, 3106, 3141, 3163, 3167, 3171, 3180, 3184, 3234, 3568, 3670, 3793, 3804
Zero-point energy: 171.6 kcal/mol
Entropy at 298.15 K (vibrations below 60 cm^-1 counted as 60): 520.8 J/(mol K)
Rotational constants (GHz): 1.792, 0.226, 0.212

C=CC[C@@H](O)[C@H](O)Cc1ccc(N)cc1, C12H17NO2

32
C12H17NO2
N -0.22 -2.05 -4.76
H 0.70 2.27 2.44
C 0.04 1.60 3.01
H -0.14 -1.55 3.44
H 0.21 1.80 4.07
H 1.96 -2.42 -3.28
C 1.53 -1.11 -1.64
H 2.44 -1.35 -1.12
H 1.96 0.39 0.51
H -0.93 -0.27 1.19
H -1.72 -0.24 -3.53
C -0.53 0.11 -1.78
C 0.64 -0.19 -1.07
H 0.35 -2.09 0.52
H -1.08 3.48 1.34
H -0.84 -1.54 -5.36
C -1.79 2.83 1.83
C -0.80 -0.49 -3.00
C 1.26 -1.71 -2.86
H -1.23 0.82 -1.36
H -2.13 1.25 3.16
C 0.45 0.15 2.77
C 0.15 -0.35 1.37
C 0.90 0.41 0.28
H 1.53 0.06 2.93
H 0.57 1.45 0.29
C 0.09 -1.41 -3.56
H -2.84 3.00 1.63
O 0.53 -1.72 1.39
C -1.39 1.88 2.67
H 0.59 -2.38 -5.27
O -0.25 -0.64 3.72

Harmonic vibrations (cm^-1): 32, 37, 58, 72, 92, 123, 164, 184, 223, 275, 292, 324, 343, 350, 373, 402, 406, 419, 435, 465, 503, 516, 548, 585, 636, 652, 725, 738, 788, 834, 835, 852, 875, 885, 902, 932, 955, 974, 988, 1030, 1034, 1038, 1071, 1094, 1098, 1130, 1144, 1159, 1198, 1202, 1235, 1238, 1260, 1285, 1304, 1308, 1314, 1341, 1358, 1363, 1373, 1387, 1424, 1459, 1459, 1471, 1479, 1485, 1559, 1632, 1658, 1675, 1691, 2991, 3020, 3041, 3045, 3091, 3098, 3136, 3163, 3168, 3168, 3180, 3184, 3230, 3566, 3668, 3804, 3810
Zero-point energy: 171.7 kcal/mol
Entropy at 298.15 K (vibrations below 60 cm^-1 counted as 60): 518.1 J/(mol K)
Rotational constants (GHz): 1.214, 0.286, 0.252

C=CC[C@@H](O)[C@@H](O)N(C)C, C7H15NO2

25
C7H15NO2
H -1.02 -1.53 -1.71
H 1.35 1.57 2.00
C 0.55 2.80 -0.25
H 1.87 0.06 -1.43
H -1.47 -0.14 0.97
C -1.44 -2.31 0.23
O -0.76 0.51 1.03
H 2.72 2.04 0.97
C 0.58 -0.92 -0.43
C -0.48 -1.93 -0.85
O 1.52 -0.84 -1.48
N 1.05 1.45 -0.11
H 0.05 -2.82 -1.19
H -1.01 -2.76 1.12
H -0.07 3.11 0.60
H -3.23 -1.69 -0.70
H -3.41 -2.43 0.99
H 2.31 0.34 1.16
H 1.39 3.49 -0.34
C 1.89 1.34 1.08
H -0.06 2.88 -1.16
C -0.00 0.47 -0.16
C -2.76 -2.13 0.18
H 1.06 -1.28 0.50
H -0.63 0.74 -1.02

Harmonic vibrations (cm^-1): 49, 85, 102, 118, 180, 220, 226, 238, 282, 297, 357, 371, 416, 434, 461, 498, 538, 575, 629, 668, 843, 917, 945, 953, 1021, 1036, 1056, 1069, 1073, 1103, 1118, 1121, 1148, 1194, 1218, 1253, 1291, 1295, 1314, 1328, 1344, 1348, 1388, 1420, 1444, 1461, 1469, 1481, 1491, 1493, 1507, 1513, 1529, 1688, 2992, 3002, 3010, 3019, 3038, 3088, 3088, 3100, 3127, 3136, 3139, 3148, 3235, 3693, 3780
Zero-point energy: 139.0 kcal/mol
Entropy at 298.15 K (vibrations below 60 cm^-1 counted as 60): 440.5 J/(mol K)
Rotational constants (GHz): 2.118, 0.841, 0.704

C=CC[C@@H](O)[C@H](O)N(C)C, C7H15NO2

25
C7H15NO2
H 1.68 -0.26 -0.58
H -0.98 0.94 4.68
H 1.12 1.16 1.63
C 1.03 -0.80 -2.96
H -0.42 -1.27 0.63
O 0.61 1.38 -1.08
H 1.61 -0.53 1.77
H -1.88 -0.79 -1.32
H -1.53 0.79 1.46
C -1.22 -0.68 -2.18
O -1.29 0.61 0.55
H -1.39 0.31 -2.62
C 0.00 0.03 3.05
C -0.13 -0.22 0.57
H 0.99 0.18 -3.45
H -0.24 1.71 -0.78
C 0.76 0.14 1.77
N 0.17 -0.88 -1.79
H 0.74 -1.57 -3.67
H -1.49 -1.43 -2.92
H -0.16 2.08 3.48
H -0.26 -0.98 3.38
H 2.06 -0.99 -2.66
C 0.63 -0.00 -0.74
C -0.41 1.07 3.77

Harmonic vibrations (cm^-1): 64, 76, 80, 113, 184, 225, 237, 254, 291, 302, 326, 350, 403, 422, 439, 500, 516, 610, 660, 758, 860, 886, 937, 952, 954, 1019, 1033, 1055, 1074, 1087, 1118, 1133, 1148, 1193, 1222, 1237, 1262, 1288, 1317, 1323, 1330, 1384, 1406, 1427, 1445, 1455, 1460, 1479, 1489, 1490, 1504, 1515, 1530, 1688, 2980, 2993, 3036, 3042, 3062, 3080, 3088, 3098, 3119, 3140, 3146, 3149, 3237, 3763, 3775
Zero-point energy: 139.0 kcal/mol
Entropy at 298.15 K (vibrations below 60 cm^-1 counted as 60): 442.9 J/(mol K)
Rotational constants (GHz): 3.037, 0.663, 0.638

C=CC[C@@H](O)[C@H](O)P(C)C, C7H15O2P

25
C7H15O2P
H -2.15 -0.41 3.04
C 0.13 0.17 -3.53
C 1.15 2.00 -1.70
H -0.60 -0.64 4.90
O 1.08 -0.96 -0.80
H -1.58 0.56 0.54
C -0.84 -1.24 1.47
C -0.21 -0.36 -0.82
H 1.61 -0.40 -0.22
H 0.07 -1.83 1.44
H 0.65 -1.41 3.77
P -0.39 1.06 -2.01
C -0.64 0.00 0.60
O 0.39 0.83 1.12
H 1.06 -0.37 -3.37
H -1.65 -1.83 1.04
H 1.25 2.76 -2.48
H 2.03 1.36 -1.74
H -0.65 -0.54 -3.83
C -1.17 -0.85 2.88
H 1.10 2.50 -0.74
C -0.33 -0.97 3.90
H 0.25 0.88 -4.34
H 0.31 0.82 2.08
H -0.89 -1.12 -1.20

Harmonic vibrations (cm^-1): 54, 65, 73, 109, 147, 188, 212, 218, 223, 237, 278, 293, 301, 408, 427, 432, 456, 481, 656, 683, 704, 730, 754, 836, 876, 887, 915, 933, 950, 962, 975, 1019, 1032, 1063, 1123, 1146, 1216, 1240, 1259, 1299, 1311, 1318, 1328, 1329, 1380, 1413, 1439, 1456, 1464, 1475, 1478, 1488, 1489, 1688, 3012, 3031, 3033, 3039, 3045, 3104, 3114, 3124, 3125, 3140, 3147, 3147, 3237, 3779, 3783
Zero-point energy: 134.1 kcal/mol
Entropy at 298.15 K (vibrations below 60 cm^-1 counted as 60): 469.9 J/(mol K)
Rotational constants (GHz): 2.607, 0.548, 0.522

C=CC[C@@H](O)[C@@H](O)[SiH3], C5H12O2Si

20
C5H12O2Si
H -3.45 1.55 1.52
C -1.56 0.60 -0.24
O -2.18 -0.68 -0.35
O -0.00 -0.01 -1.87
H 2.75 0.38 0.10
C 0.70 -0.36 0.43
H -1.64 0.32 2.52
C -0.07 0.52 -0.55
H -1.90 -1.02 -1.21
Si -2.01 1.28 1.47
H 3.68 -1.66 -0.82
C 2.13 -0.50 0.01
H -1.99 1.28 -0.99
H 0.88 -0.38 -1.99
H 0.34 1.53 -0.53
H 0.22 -1.34 0.49
H 2.06 -2.52 -0.60
C 2.65 -1.62 -0.50
H -1.27 2.54 1.68
H 0.65 0.09 1.43

Harmonic vibrations (cm^-1): 70, 77, 103, 137, 159, 214, 261, 292, 368, 409, 417, 435, 470, 540, 635, 660, 714, 785, 879, 924, 938, 950, 956, 968, 972, 1022, 1033, 1077, 1106, 1147, 1204, 1249, 1276, 1296, 1325, 1334, 1379, 1398, 1438, 1456, 1486, 1689, 2241, 2265, 2274, 2978, 3000, 3041, 3102, 3140, 3147, 3237, 3780, 3782
Zero-point energy: 101.8 kcal/mol
Entropy at 298.15 K (vibrations below 60 cm^-1 counted as 60): 417.4 J/(mol K)
Rotational constants (GHz): 2.911, 0.929, 0.814